Computed positions (Å), a relaxed molecule. Atoms in the order of the SMILES, hydrogens last

21
C6H8F3NO3
O 0.208 -0.445 1.818
C 0.240 0.042 0.730
C 1.282 -0.158 -0.336
C 2.205 -1.328 -0.032
C 1.588 -2.668 -0.401
O 0.278 -2.837 0.110
O -0.691 0.948 0.262
N -1.687 1.220 1.200
C -2.508 2.077 0.741
C -2.453 2.746 -0.614
F -3.484 3.587 -0.722
F -1.337 3.453 -0.777
F -2.539 1.869 -1.610
H 0.772 -0.280 -1.292
H 1.840 0.779 -0.397
H 2.463 -1.314 1.028
H 3.134 -1.214 -0.592
H 1.487 -2.745 -1.483
H 2.244 -3.478 -0.070
H 0.284 -2.602 1.042
H -3.323 2.351 1.394

SMILES: O=C(CCCO)O/N=C\C(F)(F)F